Geometry (computed, isolated molecules, Å, at the energy minimum):

44
C17H23N3O
H -2.606 -2.524 1.622
C -0.891 -0.298 1.171
C -3.024 -1.680 1.079
C 3.132 4.145 0.195
C 0.984 1.387 1.315
C -1.200 0.264 -3.935
O 1.749 2.249 0.490
H -0.641 -1.996 2.497
C -0.647 -0.738 -4.772
H 2.443 -0.165 1.336
H -0.438 -0.511 -5.811
C -1.971 -0.932 0.262
H 0.401 -0.048 3.612
H 3.807 3.579 -0.444
H -3.470 -1.005 1.810
H -1.448 0.275 1.924
H 2.526 0.887 2.746
H -0.611 1.438 -0.098
C -1.036 -3.109 -0.601
C -0.614 -2.259 -3.073
H 2.380 4.618 -0.432
H 1.793 3.794 1.850
H -2.486 -0.097 -0.218
C -0.005 0.682 0.405
H 0.542 -1.906 1.200
C 1.840 0.378 2.068
C -0.022 -1.307 1.920
H -3.816 -2.059 0.434
C -1.461 -0.034 -2.630
H 1.579 -1.324 3.367
H 0.428 1.996 2.045
H 0.564 0.154 -0.367
C 0.959 -0.594 2.845
C -1.388 -1.798 -0.831
C 2.476 3.231 1.202
H 3.232 2.766 1.841
N -0.360 -1.951 -4.376
H -1.878 0.712 -1.971
H -1.405 1.245 -4.337
H -1.174 -3.567 0.366
H 3.703 4.921 0.704
N -0.284 -3.537 -2.737
C -1.168 -1.338 -2.152
N -0.495 -3.945 -1.521

Structure: CCO[C@@H]1CCC[C@H]([C@H](C)c2cnnc3ncccc23)C1

21
C7H12N2
C 1.550 0.375 -0.860
H 1.242 0.296 1.309
N 0.210 -0.116 -0.549
N 0.096 -2.909 2.355
H 1.713 1.445 -0.812
H -0.263 1.728 0.352
H -2.091 2.259 -1.233
H -2.324 -0.518 0.183
C 1.701 -1.751 0.639
H -2.557 1.032 1.007
H 1.669 -2.288 -0.308
H -0.603 1.893 -2.112
C -1.373 1.474 -1.465
H -1.885 0.682 -2.010
H 2.719 -1.795 1.025
C -1.817 0.290 0.710
C 0.811 -2.420 1.590
C 1.271 -0.322 0.417
H -1.367 -0.128 1.610
H 2.066 -0.141 -1.658
C -0.768 0.913 -0.191

Structure: CC(C)[N@@]1C[C@@H]1CC#N

29
C9H16O3Si
C 1.119 3.170 -0.241
H -1.368 -4.750 -0.561
O -1.910 -1.050 1.481
H 0.390 1.483 2.488
O 0.650 -0.954 -0.653
C -2.087 -1.480 0.361
H -0.741 -3.179 -1.299
H 1.175 3.270 -1.326
H -1.181 1.298 -1.470
O -2.856 -3.340 -1.109
H 4.031 1.543 0.174
H 1.653 0.257 2.471
H 3.437 -0.108 -0.048
C 1.408 1.272 2.158
H -2.798 -3.437 1.025
H -3.075 -0.283 -1.062
H 1.803 3.900 0.195
C -1.523 -3.699 -0.759
H 3.337 1.049 -1.372
C 0.298 0.194 -0.419
H 0.109 3.438 0.070
H -1.475 1.166 0.252
Si 1.566 1.442 0.308
C -2.365 -2.935 0.169
H -1.728 -1.173 -1.727
C -2.047 -0.595 -0.863
C 3.252 0.938 -0.291
H 2.081 1.960 2.673
C -1.150 0.603 -0.626

Structure: C[Si](C)(C)C(=O)CCC(=O)[C@@H]1CO1